Electron affinities of radicals, computed (gas phase, 298.15 K, from a machine-learned potential, ±0.02 eV):

radical,anion,electron affinity (eV)
O=C(O)[CH]OCOCc1ccco1,O=C(O)[CH-]OCOCc1ccco1,1.730
[O]CN=CCC(F)(F)F,[O-]CN=CCC(F)(F)F,2.561
[O]C(=O)COCOCc1ccco1,O=C([O-])COCOCc1ccco1,3.788